# Electron affinities of radicals, computed (gas phase, 298.15 K, ±3 kJ/mol)

radical: anion; electron affinity (kJ/mol)
CC(=O)O[CH]C(=O)c1cccc(C(C)C)c1: CC(=O)O[CH-]C(=O)c1cccc(C(C)C)c1; 207
CC(=O)O[CH]C(=O)c1cccc(C)c1: CC(=O)O[CH-]C(=O)c1cccc(C)c1; 214
[CH2]C(=O)OCC(=O)c1cccc(C)c1: [CH2-]C(=O)OCC(=O)c1cccc(C)c1; 215
[CH2]C(=O)OCC(=O)c1cccc(C(C)C)c1: [CH2-]C(=O)OCC(=O)c1cccc(C(C)C)c1; 220
CC(=O)O[CH]C(=O)c1cccc(C(N)=O)c1: CC(=O)O[CH-]C(=O)c1cccc(C(N)=O)c1; 227
[CH2]C(=O)OCC(=O)c1cccc(C(=O)O)c1: [CH2-]C(=O)OCC(=O)c1cccc(C(=O)O)c1; 228
[CH2]C(=O)OCC(=O)c1cccc(Br)c1: [CH2-]C(=O)OCC(=O)c1cccc(Br)c1; 228
CC(=O)O[CH]C(=O)c1cccc(C(C)=O)c1: CC(=O)O[CH-]C(=O)c1cccc(C(C)=O)c1; 232
[CH2]C(=O)OCC(=O)c1cccc(C(F)(F)F)c1: [CH2-]C(=O)OCC(=O)c1cccc(C(F)(F)F)c1; 234
[CH2]C(=O)c1cccc(C(=O)COC(C)=O)c1: [CH2-]C(=O)c1cccc(C(=O)COC(C)=O)c1; 235
CC(=O)O[CH]C(=O)c1cccc(C(=O)O)c1: CC(=O)O[CH-]C(=O)c1cccc(C(=O)O)c1; 235
CC(=O)O[CH]C(=O)c1cccc(Br)c1: CC(=O)O[CH-]C(=O)c1cccc(Br)c1; 236
CC(=O)O[CH]C(=O)c1cccc(C(F)(F)F)c1: CC(=O)O[CH-]C(=O)c1cccc(C(F)(F)F)c1; 242
[CH2]C(=O)OCC(=O)c1cccc(C#N)c1: [CH2-]C(=O)OCC(=O)c1cccc(C#N)c1; 243
[CH2]C(=O)OCC(=O)c1cccc(C(C)=O)c1: [CH2-]C(=O)OCC(=O)c1cccc(C(C)=O)c1; 247
CC(=O)O[CH]C(=O)c1cccc(C#N)c1: CC(=O)O[CH-]C(=O)c1cccc(C#N)c1; 253
[CH2]C(=O)OCC(=O)c1cccc(C(N)=O)c1: [CH2-]C(=O)OCC(=O)c1cccc(C(N)=O)c1; 267
CC(=O)OCC(=O)c1cccc(C([NH])=O)c1: CC(=O)OCC(=O)c1cccc(C([NH-])=O)c1; 330
CC(=O)OCC(=O)c1cccc(C([O])=O)c1: CC(=O)OCC(=O)c1cccc(C(=O)[O-])c1; 385